Ladder of single atoms of S and Zn, Zn8S9, computed:

Start (Å):
S -0.09 -0.02 -0.03
S 0.03 2.19 -0.06
Zn 0.05 4.31 -0.02
S 0.03 6.63 -0.06
Zn 0.11 8.82 0.01
Zn -0.11 11.01 -0.04
Zn 0.08 13.18 0.05
S 4.57 -0.00 -0.08
S 4.50 2.26 0.09
Zn 4.69 4.43 -0.03
Zn 4.65 6.68 -0.00
Zn 4.70 8.80 -0.03
Zn 4.70 11.02 0.03
S 4.66 13.21 0.06
S 2.30 2.51 -0.06
S 2.21 6.92 0.03
S 2.31 11.22 -0.05

Relaxed: Zn8S9
Energy released: 14.5 eV, ±2%

Relaxed positions (Å):
S 2.52 1.87 -0.72
S 0.90 2.96 -0.65
Zn -0.01 5.95 0.58
S -1.91 6.63 -0.19
Zn -1.26 8.68 0.06
Zn -0.02 10.70 0.27
Zn 1.86 12.17 0.22
S 6.16 2.42 -0.92
S 6.02 1.78 0.98
Zn 4.39 3.33 0.29
Zn 2.99 5.05 1.01
Zn 2.96 8.04 -0.39
Zn 4.12 10.90 -1.08
S 3.92 12.82 -0.18
S 0.74 3.82 1.22
S 1.94 7.11 1.26
S 4.08 8.93 -1.97